# Calculated vibrations (gas phase, harmonic)

## CCCC(=O)/C=C/CF, C7H11FO

Frequencies (harmonic, cm-1): 46, 61, 88, 93, 157, 188, 226, 249, 262, 335, 398, 539, 596, 734, 741, 789, 891, 906, 922, 960, 998, 1053, 1065, 1081, 1111, 1134, 1160, 1254, 1277, 1282, 1315, 1330, 1347, 1414, 1421, 1424, 1459, 1498, 1501, 1510, 1516, 1699, 1758, 3012, 3034, 3046, 3046, 3058, 3089, 3090, 3113, 3117, 3165, 3194
Zero-point energy: 441.1 kJ/mol
Entropy at 298.15 K (vibrations below 60 cm^-1 counted as 60): 426.7 J/(mol K)
Rotational constants (GHz): 4.428, 0.568, 0.510

## CCCC(=O)/C=C\CF, C7H11FO

Frequencies (harmonic, cm-1): 24, 67, 92, 99, 155, 201, 248, 309, 330, 343, 371, 547, 563, 683, 753, 760, 888, 889, 923, 979, 1046, 1051, 1063, 1069, 1089, 1112, 1164, 1224, 1253, 1258, 1325, 1330, 1368, 1409, 1421, 1449, 1459, 1480, 1498, 1510, 1516, 1670, 1743, 3014, 3035, 3047, 3059, 3078, 3090, 3114, 3120, 3127, 3170, 3189
Zero-point energy: 441.3 kJ/mol
Entropy at 298.15 K (vibrations below 60 cm^-1 counted as 60): 420.1 J/(mol K)
Rotational constants (GHz): 6.302, 0.564, 0.525

## OC/N=C/C=C/Cc1ccccc1, C11H13NO

Frequencies (harmonic, cm-1): 18, 26, 63, 78, 113, 144, 195, 247, 266, 294, 335, 364, 410, 440, 492, 558, 587, 598, 629, 710, 760, 798, 856, 860, 927, 932, 976, 988, 1005, 1006, 1019, 1034, 1050, 1064, 1094, 1105, 1116, 1166, 1174, 1200, 1209, 1226, 1250, 1278, 1322, 1328, 1341, 1366, 1368, 1396, 1440, 1480, 1489, 1528, 1533, 1633, 1653, 1677, 1713, 3005, 3016, 3036, 3053, 3083, 3139, 3171, 3172, 3173, 3187, 3196, 3208, 3828
Zero-point energy: 569.4 kJ/mol
Entropy at 298.15 K (vibrations below 60 cm^-1 counted as 60): 473.5 J/(mol K)
Rotational constants (GHz): 2.138, 0.249, 0.232

## OC/N=C/C=C\Cc1ccccc1, C11H13NO

Frequencies (harmonic, cm-1): 16, 21, 51, 92, 127, 146, 187, 229, 279, 295, 378, 410, 424, 464, 485, 545, 580, 628, 648, 710, 757, 766, 850, 859, 925, 935, 973, 988, 996, 1006, 1017, 1020, 1040, 1050, 1074, 1100, 1115, 1148, 1173, 1200, 1218, 1224, 1250, 1270, 1308, 1337, 1364, 1367, 1374, 1434, 1449, 1486, 1493, 1526, 1532, 1633, 1652, 1664, 1705, 3005, 3038, 3051, 3053, 3100, 3155, 3170, 3172, 3187, 3188, 3197, 3208, 3826
Zero-point energy: 570.3 kJ/mol
Entropy at 298.15 K (vibrations below 60 cm^-1 counted as 60): 469.5 J/(mol K)
Rotational constants (GHz): 1.749, 0.303, 0.272